Calculated geometry and vibrations (isolated molecules, Å, at the energy minimum)

CSC[C@H](C)CC(C)(C)C, C9H20S:

Vibrational wavenumbers, cm⁻¹: 46, 60, 83, 121, 168, 182, 199, 227, 240, 263, 282, 299, 315, 344, 352, 374, 404, 422, 456, 501, 721, 752, 776, 831, 881, 893, 937, 949, 951, 959, 972, 985, 991, 1033, 1042, 1096, 1108, 1159, 1196, 1234, 1255, 1275, 1292, 1321, 1342, 1357, 1371, 1396, 1401, 1403, 1412, 1429, 1462, 1476, 1480, 1485, 1488, 1492, 1493, 1505, 1507, 1513, 1516, 1525, 3005, 3021, 3022, 3027, 3028, 3030, 3038, 3043, 3056, 3083, 3095, 3097, 3099, 3100, 3102, 3104, 3108, 3126, 3127, 3144
Zero-point energy: 172.2 kcal/mol
Entropy at 298.15 K (vibrations below 60 cm^-1 counted as 60): 475.7 J/(mol K)
Rotational constants (GHz): 1.508, 0.674, 0.573

30
CSC[C@H](C)CC(C)(C)C C9H20S
C -1.8097 -1.6500 2.4496
H -0.3717 1.2066 1.5057
H 1.3452 -0.9604 0.1356
H -0.7910 2.0025 -0.8804
H -0.7753 -1.4015 -2.6370
C -0.6818 -0.7752 -0.5706
H -1.2680 -0.1278 0.0868
H -2.3449 -0.9640 -1.9596
C -0.8229 -2.2102 -0.0600
H 2.8152 2.4019 0.0013
H -1.1885 0.2935 -2.3998
H 0.5321 2.0091 -2.0529
H 1.2296 0.6323 1.9695
H 0.9566 2.3516 1.6470
C 0.7851 -0.3229 -0.5536
C -1.2862 -0.7023 -1.9719
H 0.5345 3.1483 -0.7047
C 0.2862 2.1265 -0.9961
H 3.1437 0.6906 0.2897
H 2.8536 1.2696 -1.3538
C 2.5578 1.3885 -0.3102
H -1.8089 -0.5794 2.2583
H -2.7435 -2.0883 2.1014
S -0.4040 -2.4675 1.6776
H 1.2095 -0.4874 -1.5500
H -0.1505 -2.8654 -0.6186
H -1.8394 -2.5765 -0.2202
H -1.7216 -1.8128 3.5211
C 0.6969 1.3394 1.3326
C 1.0619 1.1310 -0.1368

C[P@](CC(C)(C)CO)[C@H]1CC[C@H](C(N)=O)C1, C12H24NO2P:

Vibrational wavenumbers, cm⁻¹: 32, 45, 63, 92, 104, 118, 132, 155, 191, 200, 206, 208, 220, 225, 245, 258, 265, 297, 299, 332, 354, 358, 392, 440, 455, 474, 500, 568, 590, 603, 664, 704, 716, 748, 776, 784, 812, 838, 848, 890, 900, 926, 935, 941, 949, 960, 962, 1000, 1009, 1016, 1037, 1083, 1098, 1099, 1116, 1139, 1160, 1182, 1193, 1241, 1244, 1262, 1264, 1284, 1296, 1307, 1311, 1319, 1327, 1340, 1344, 1358, 1361, 1398, 1415, 1435, 1442, 1458, 1473, 1480, 1491, 1492, 1493, 1496, 1506, 1512, 1518, 1526, 1629, 1740, 2989, 3012, 3024, 3027, 3028, 3035, 3039, 3044, 3053, 3059, 3065, 3074, 3094, 3100, 3101, 3110, 3113, 3114, 3122, 3124, 3134, 3608, 3724, 3752
Zero-point energy: 221.9 kcal/mol
Entropy at 298.15 K (vibrations below 60 cm^-1 counted as 60): 578.1 J/(mol K)
Rotational constants (GHz): 0.684, 0.332, 0.253

40
C[P@](CC(C)(C)CO)[C@H]1CC[C@H](C(N)=O)C1 C12H24NO2P
H -3.1844 1.8456 -3.7667
H 0.1976 -1.7173 -1.7262
H 0.9564 -1.7412 2.3764
H -0.2649 1.6779 1.2999
H -2.2027 0.7413 -4.6720
H 0.3286 1.4246 4.2444
H 2.3720 1.3481 -1.9005
O -2.0459 1.4497 -1.6089
H -0.6936 -1.4875 4.1589
C -0.2341 -0.7393 -1.5036
H -0.3140 -1.5217 1.1826
C -0.5802 -0.0367 -2.8259
C 2.3606 -2.0517 0.0411
H -1.4469 1.7764 2.6033
H 1.3664 0.0002 4.1635
C -1.2068 -0.7244 3.5713
H 1.5417 -2.7212 -0.2244
P 1.7817 -0.3964 0.6027
N -2.4394 1.1739 -3.8011
C -0.2131 0.0266 2.6850
O -1.9507 0.4858 1.0711
C 0.8264 0.1659 -0.8772
H -0.8200 -0.7571 -3.6091
H -1.6981 -0.0369 4.2621
C -0.9711 1.0895 1.8935
H 2.3236 -0.3561 -2.3459
C 0.8191 0.7282 3.5626
H 3.0300 -1.9474 -0.8120
H 0.3304 1.0905 -0.5712
C 1.7065 0.5061 -2.0828
C -1.7513 0.9093 -2.6660
H 1.5442 1.2811 2.9656
C 0.4556 -0.9944 1.7507
C 0.6930 0.7874 -3.2013
H 1.0698 0.5166 -4.1860
H -1.1051 -0.8799 -0.8687
H -1.9909 0.9458 0.2232
H 2.9297 -2.5062 0.8513
H -1.9737 -1.2060 2.9667
H 0.4538 1.8510 -3.2261

C[P@](CC(C)(C)CO)[C@H]1CC[C@@H](C(N)=O)C1, C12H24NO2P:

Vibrational wavenumbers, cm⁻¹: 38, 59, 73, 82, 112, 125, 138, 157, 193, 197, 215, 223, 227, 229, 248, 264, 270, 286, 304, 339, 344, 371, 391, 428, 455, 467, 517, 584, 598, 624, 654, 708, 713, 735, 769, 778, 801, 826, 865, 901, 906, 932, 938, 944, 959, 962, 963, 988, 1006, 1038, 1042, 1074, 1096, 1102, 1113, 1139, 1178, 1189, 1205, 1225, 1244, 1259, 1264, 1291, 1296, 1306, 1314, 1320, 1329, 1340, 1346, 1350, 1368, 1398, 1414, 1437, 1445, 1468, 1476, 1478, 1492, 1494, 1494, 1497, 1507, 1512, 1519, 1528, 1629, 1741, 2982, 2992, 3018, 3020, 3024, 3024, 3027, 3044, 3058, 3061, 3081, 3088, 3094, 3094, 3099, 3109, 3110, 3118, 3124, 3124, 3137, 3608, 3688, 3751
Zero-point energy: 222.1 kcal/mol
Entropy at 298.15 K (vibrations below 60 cm^-1 counted as 60): 574.3 J/(mol K)
Rotational constants (GHz): 0.688, 0.330, 0.256

40
C[P@](CC(C)(C)CO)[C@H]1CC[C@@H](C(N)=O)C1 C12H24NO2P
C -0.9948 1.7950 -0.7543
N -3.3234 -3.4878 -0.3639
H -0.3743 -0.5970 1.3894
C -0.2136 3.5530 0.8204
H -0.7432 3.0646 1.6363
H -0.8735 -3.7684 -0.7491
H 0.6504 4.0793 1.2296
C 1.2109 1.5555 0.4504
C 3.4179 -0.1199 0.4575
H -1.3492 -2.7784 1.8486
C -0.1340 -1.7408 -1.0858
H -1.6745 2.5245 -1.2108
C 0.2950 -1.4468 1.2572
H 4.0977 0.7257 0.3606
C 0.9003 3.2459 -1.3913
H 2.0861 2.1359 0.7606
H 0.2033 3.9374 -1.8672
H 0.2604 -2.1366 -2.0200
H 1.7506 -2.1329 -0.1516
H -0.7466 -0.8756 -1.3279
O -1.6346 1.1090 0.3026
H -4.3107 -3.3161 -0.3099
H 3.9352 -1.0100 0.1006
H 0.7637 1.1536 1.3608
H -0.8809 4.2921 0.3734
H 1.7577 3.8232 -1.0412
C -0.5223 -2.7334 1.1395
C -2.4839 -2.4263 -0.4092
H 1.2528 2.5393 -2.1426
H -2.9795 -4.4236 -0.2765
C -1.0093 -2.7664 -0.3402
H 0.9949 -1.4748 2.0923
O -2.9182 -1.2846 -0.4676
C 0.2298 2.5284 -0.2234
C 0.9817 -1.3512 -0.1052
H -2.1517 0.3730 -0.0532
H 3.1705 -0.2510 1.5124
H -0.6798 1.1041 -1.5450
P 1.9235 0.1816 -0.5773
H 0.1155 -3.5993 1.3212

CC(C)(C)[C@H]1CCCO[C@H]1NO, C9H19NO2:

Vibrational wavenumbers, cm⁻¹: 72, 105, 140, 163, 218, 233, 239, 275, 296, 304, 323, 332, 346, 364, 393, 430, 454, 496, 532, 559, 635, 658, 773, 816, 874, 890, 912, 938, 947, 953, 957, 962, 1011, 1040, 1046, 1051, 1068, 1076, 1107, 1166, 1190, 1208, 1243, 1251, 1274, 1290, 1313, 1338, 1353, 1368, 1382, 1394, 1399, 1401, 1407, 1419, 1428, 1431, 1481, 1487, 1489, 1495, 1501, 1509, 1515, 1520, 1521, 1533, 2980, 3006, 3024, 3027, 3030, 3036, 3039, 3087, 3092, 3095, 3100, 3104, 3109, 3110, 3116, 3121, 3133, 3467, 3681
Zero-point energy: 176.8 kcal/mol
Entropy at 298.15 K (vibrations below 60 cm^-1 counted as 60): 449.7 J/(mol K)
Rotational constants (GHz): 1.274, 0.767, 0.586

31
CC(C)(C)[C@H]1CCCO[C@H]1NO C9H19NO2
H 1.5975 2.0930 -0.4899
H -1.7614 -1.5197 1.9762
C -1.7916 1.7641 -0.9919
H -1.5525 -2.9818 1.0122
H 0.4418 3.1812 -1.2573
H -0.9355 0.6433 1.1241
H -1.8270 2.5102 -1.7866
H 0.0370 1.4074 -2.9515
H -0.6048 -0.1676 -2.5081
C 0.0663 0.6295 -2.1870
H 1.4128 0.8431 1.3798
H 1.6855 -1.4458 -0.3761
H 0.2975 2.8299 0.4643
N 1.9857 -0.5587 0.0177
C -1.0426 -1.1408 -0.0188
O 0.8794 -0.9313 2.0986
H 1.0814 0.2411 -2.1386
H -2.0394 -0.9621 -0.4214
H 2.9001 -1.2074 1.5686
C 1.0067 -0.0711 0.9548
H -2.5024 0.9782 -1.2475
C -0.3664 1.2235 -0.8455
H -2.1254 2.2396 -0.0683
H 0.2359 -2.7104 2.7717
O 3.1927 -0.8382 0.7221
H -0.4886 -1.6777 -0.7938
C 0.5522 2.3983 -0.5061
H 0.8845 -2.7711 1.1329
C -0.3589 0.1890 0.3101
C -1.1226 -2.0040 1.2349
C 0.2621 -2.1836 1.8206

CC(C)(C)[C@H]1CCCO[C@@H]1NO, C9H19NO2:

Vibrational wavenumbers, cm⁻¹: 74, 95, 140, 147, 228, 243, 268, 276, 298, 315, 318, 347, 349, 385, 392, 437, 456, 479, 507, 542, 565, 686, 781, 846, 864, 889, 916, 937, 949, 951, 961, 974, 1002, 1022, 1046, 1058, 1085, 1114, 1132, 1159, 1174, 1212, 1234, 1254, 1266, 1284, 1306, 1324, 1342, 1364, 1387, 1388, 1398, 1401, 1407, 1415, 1420, 1430, 1483, 1485, 1493, 1496, 1501, 1509, 1512, 1514, 1521, 1532, 2982, 3002, 3012, 3023, 3026, 3031, 3035, 3038, 3086, 3092, 3094, 3100, 3106, 3108, 3115, 3116, 3161, 3467, 3709
Zero-point energy: 176.7 kcal/mol
Entropy at 298.15 K (vibrations below 60 cm^-1 counted as 60): 449.1 J/(mol K)
Rotational constants (GHz): 1.188, 0.837, 0.595

31
CC(C)(C)[C@H]1CCCO[C@@H]1NO C9H19NO2
C -0.6864 -2.1678 1.8700
H 2.3458 0.9970 -2.0139
O -0.3831 -0.8411 2.2674
H 2.4091 0.7837 -0.2678
C 0.3986 0.8502 -1.1018
H 0.2483 -2.7287 1.7381
H 0.1840 -1.9412 -0.7590
C -0.7270 -1.3941 -0.4924
H -0.0350 -0.4025 -2.8494
C 1.8817 0.4816 -1.1718
C 0.4011 -0.1331 1.3020
C -0.3558 0.0202 -0.0222
H -1.2857 0.5504 0.2066
O -0.3686 1.8331 2.3106
H 0.2046 1.3060 -3.1968
H -0.7834 2.6436 -0.8009
H 1.2804 0.8813 2.7753
H -1.2396 -2.6136 2.6939
H 0.7079 2.6173 0.1398
H -1.3382 -1.3421 -1.3903
H 1.3300 -0.6934 1.1353
H 0.7653 2.9152 -1.6036
H -2.4471 -1.6918 0.7673
H 2.0271 -0.5900 -1.3229
C -1.4801 -2.1651 0.5839
C 0.2671 2.3486 -0.8147
N 0.7913 1.1054 1.9135
H -0.9164 1.1892 2.7807
H -1.3036 0.7677 -2.4602
C -0.2240 0.6051 -2.4800
H -1.6685 -3.1912 0.2633

OB(O)C/N=C/OC(F)(F)F, C3H5BF3NO3:

Vibrational wavenumbers, cm⁻¹: 40, 50, 59, 104, 152, 206, 301, 315, 323, 416, 453, 459, 512, 567, 594, 617, 632, 672, 774, 813, 863, 900, 967, 1027, 1061, 1090, 1189, 1218, 1233, 1251, 1273, 1298, 1385, 1410, 1464, 1468, 1746, 3008, 3067, 3138, 3802, 3856
Zero-point energy: 65.4 kcal/mol
Entropy at 298.15 K (vibrations below 60 cm^-1 counted as 60): 435.3 J/(mol K)
Rotational constants (GHz): 2.753, 0.495, 0.460

16
OB(O)C/N=C/OC(F)(F)F C3H5BF3NO3
H 0.5934 -2.1747 0.3879
N 0.1518 -0.2866 -0.4065
H -0.5818 1.6932 0.4048
C -0.0866 -1.4702 -0.0834
F -3.3592 -2.1941 -0.8880
C 1.4699 0.2489 -0.0872
O 0.1007 2.2003 0.8564
O 2.4170 2.1599 1.2783
H 2.2151 2.9841 1.7262
O -1.2987 -2.0884 -0.2811
C -2.3181 -1.3820 -0.8446
F -2.6523 -0.3163 -0.1268
F -2.0415 -0.9881 -2.0770
H 1.9745 0.4821 -1.0281
B 1.3105 1.5997 0.7246
H 2.1052 -0.4678 0.4445